**Enthalpies of homolysis (calculated, isolated molecules, 298.15 K, machine-learned potential, ±0.6 kcal/mol)**

C=Cc1nc(CS)ns1

| bond | radicals formed | enthalpy of homolysis (kcal/mol) |
| --- | --- | --- |
| C-S | [CH2]c1nsc(C=C)n1 + [SH] | 64.2 |
| C-H | C=Cc1nc([CH]S)ns1 + [H] | 83.3 |
| S-H | C=Cc1nc(C[S])ns1 + [H] | 87.9 |
| C-C | C=Cc1n[c]ns1 + [CH2]S | 99.8 |
| C-H | C=[C]c1nc(CS)ns1 + [H] | 104.9 |
| C-H | [CH]=Cc1nc(CS)ns1 + [H] | 111.7 |
| C-C | [CH]=C + SCc1n[c]sn1 | 118.2 |

C=Cc1nc(OC(F)(F)F)nc(C(N)=O)c1N

| bond | radicals formed | enthalpy of homolysis (kcal/mol) |
| --- | --- | --- |
| C-O | C=Cc1nc([O])nc(C(N)=O)c1N + F[C](F)F | 80.8 |
| N-H | C=Cc1nc(OC(F)(F)F)nc(C(N)=O)c1[NH] + [H] | 94.0 |
| C-H | C=[C]c1nc(OC(F)(F)F)nc(C(N)=O)c1N + [H] | 100.7 |
| C-C | C=Cc1nc(OC(F)(F)F)n[c]c1N + N[C]=O | 102.6 |
| C-N | C=Cc1nc(OC(F)(F)F)nc([C]=O)c1N + [NH2] | 107.2 |
| C-H | [CH]=Cc1nc(OC(F)(F)F)nc(C(N)=O)c1N + [H] | 109.1 |
| C-N | C=Cc1[c]c(C(N)=O)nc(OC(F)(F)F)n1 + [NH2] | 111.0 |
| C-O | C=Cc1n[c]nc(C(N)=O)c1N + [O]C(F)(F)F | 112.0 |
| C-C | [CH]=C + NC(=O)c1nc(OC(F)(F)F)n[c]c1N | 112.4 |
| N-H | C=Cc1nc(OC(F)(F)F)nc(C([NH])=O)c1N + [H] | 117.5 |
| C-F | C=Cc1nc(O[C](F)F)nc(C(N)=O)c1N + [F] | 126.7 |

C=Cc1nc2nc(C(C)NC)c(NO)c(F)c2nc1C(F)(F)F

| bond | radicals formed | enthalpy of homolysis (kcal/mol) |
| --- | --- | --- |
| N-O | C=Cc1nc2nc(C(C)NC)c([NH])c(F)c2nc1C(F)(F)F + [OH] | 49.2 |
| C-C | C=Cc1nc2nc([CH]NC)c(NO)c(F)c2nc1C(F)(F)F + [CH3] | 65.1 |
| C-N | C=Cc1nc2nc([CH]C)c(NO)c(F)c2nc1C(F)(F)F + C[NH] | 73.9 |
| O-H | C=Cc1nc2nc(C(C)NC)c(N[O])c(F)c2nc1C(F)(F)F + [H] | 75.8 |
| C-H | C=Cc1nc2nc([C](C)NC)c(NO)c(F)c2nc1C(F)(F)F + [H] | 77.4 |
| N-H | C=Cc1nc2nc(C(C)NC)c([N]O)c(F)c2nc1C(F)(F)F + [H] | 81.5 |
| C-N | C=Cc1nc2nc(C(C)[NH])c(NO)c(F)c2nc1C(F)(F)F + [CH3] | 85.2 |
| C-N | C=Cc1nc2nc(C(C)NC)[c]c(F)c2nc1C(F)(F)F + [NH]O | 87.0 |
| C-C | C=Cc1nc2n[c]c(NO)c(F)c2nc1C(F)(F)F + C[CH]NC | 94.4 |
| C-H | [CH2]NC(C)c1nc2nc(C=C)c(C(F)(F)F)nc2c(F)c1NO + [H] | 95.3 |
| N-H | C=Cc1nc2nc(C(C)[N]C)c(NO)c(F)c2nc1C(F)(F)F + [H] | 96.5 |
| C-C | C=Cc1[c]nc2c(F)c(NO)c(C(C)NC)nc2n1 + F[C](F)F | 99.7 |
| C-H | [CH2]C(NC)c1nc2nc(C=C)c(C(F)(F)F)nc2c(F)c1NO + [H] | 102.3 |
| C-H | C=[C]c1nc2nc(C(C)NC)c(NO)c(F)c2nc1C(F)(F)F + [H] | 104.2 |
| C-C | [CH]=C + CNC(C)c1nc2n[c]c(C(F)(F)F)nc2c(F)c1NO | 111.2 |
| C-H | [CH]=Cc1nc2nc(C(C)NC)c(NO)c(F)c2nc1C(F)(F)F + [H] | 113.5 |
| C-F | C=Cc1nc2nc(C(C)NC)c(NO)c(F)c2nc1[C](F)F + [F] | 117.5 |
| C-F | C=Cc1nc2nc(C(C)NC)c(NO)[c]c2nc1C(F)(F)F + [F] | 124.7 |

C=Cc1ncc(O)s1

| bond | radicals formed | enthalpy of homolysis (kcal/mol) |
| --- | --- | --- |
| O-H | C=Cc1ncc([O])s1 + [H] | 68.7 |
| C-H | C=[C]c1ncc(O)s1 + [H] | 104.2 |
| C-O | C=Cc1nc[c]s1 + [OH] | 110.6 |
| C-H | [CH]=Cc1ncc(O)s1 + [H] | 111.6 |
| C-H | C=Cc1n[c]c(O)s1 + [H] | 114.8 |
| C-C | [CH]=C + Oc1cn[c]s1 | 116.6 |

C=Cc1ncc2ccncc2n1

| bond | radicals formed | enthalpy of homolysis (kcal/mol) |
| --- | --- | --- |
| C-H | C=Cc1n[c]c2ccncc2n1 + [H] | 104.9 |
| C-H | C=Cc1ncc2ccn[c]c2n1 + [H] | 108.0 |
| C-H | C=Cc1ncc2c[c]ncc2n1 + [H] | 109.1 |
| C-H | [CH]=Cc1ncc2ccncc2n1 + [H] | 112.5 |
| C-H | C=[C]c1ncc2ccncc2n1 + [H] | 112.6 |
| C-H | C=Cc1ncc2[c]cncc2n1 + [H] | 113.2 |
| C-C | [CH]=C + [c]1ncc2ccncc2n1 | 115.9 |

C=Cc1ncn(CCc2nc(Cl)[nH]c2S)n1

| bond | radicals formed | enthalpy of homolysis (kcal/mol) |
| --- | --- | --- |
| S-H | C=Cc1ncn(CCc2nc(Cl)[nH]c2[S])n1 + [H] | 73.9 |
| C-C | [CH2]n1cnc(C=C)n1 + [CH2]c1nc(Cl)[nH]c1S | 77.4 |
| N-H | C=Cc1ncn(CCC2=C(S)[N]C(Cl)=N2)n1 + [H] | 86.3 |
| C-H | C=Cc1ncn(C[CH]c2nc(Cl)[nH]c2S)n1 + [H] | 91.8 |
| C-N | C=CC1=N[N]C=N1 + [CH2]Cc1nc(Cl)[nH]c1S | 94.1 |
| C-H | C=Cc1ncn([CH]Cc2nc(Cl)[nH]c2S)n1 + [H] | 95.8 |
| C-Cl | C=Cc1ncn(CCc2n[c][nH]c2S)n1 + [Cl] | 98.1 |
| C-S | C=Cc1ncn(CCc2[c][nH]c(Cl)n2)n1 + [SH] | 98.2 |
| C-H | C=[C]c1ncn(CCc2nc(Cl)[nH]c2S)n1 + [H] | 109.6 |
| C-H | [CH]=Cc1ncn(CCc2nc(Cl)[nH]c2S)n1 + [H] | 112.8 |
| C-C | [CH2]Cn1cnc(C=C)n1 + Sc1[c]nc(Cl)[nH]1 | 116.6 |
| C-H | C=Cc1n[c]n(CCc2nc(Cl)[nH]c2S)n1 + [H] | 118.3 |
| C-C | [CH]=C + Sc1[nH]c(Cl)nc1CCn1cn[c]n1 | 124.6 |

C=Cc1ncn([Si](C)(C)C)n1

| bond | radicals formed | enthalpy of homolysis (kcal/mol) |
| --- | --- | --- |
| C-Si | C=Cc1ncn([Si](C)C)n1 + [CH3] | 94.9 |
| C-H | [CH2][Si](C)(C)n1cnc(C=C)n1 + [H] | 101.6 |
| C-H | C=[C]c1ncn([Si](C)(C)C)n1 + [H] | 109.6 |
| N-Si | C=CC1=N[N]C=N1 + C[Si](C)C | 109.7 |
| C-H | [CH]=Cc1ncn([Si](C)(C)C)n1 + [H] | 112.6 |
| C-H | C=Cc1n[c]n([Si](C)(C)C)n1 + [H] | 117.0 |
| C-C | [CH]=C + C[Si](C)(C)n1cn[c]n1 | 124.0 |

C=Cc1ncnc(N(CO)CF)n1

| bond | radicals formed | enthalpy of homolysis (kcal/mol) |
| --- | --- | --- |
| C-N | C=Cc1ncnc([N]CF)n1 + [CH2]O | 93.4 |
| C-O | [CH2]N(CF)c1ncnc(C=C)n1 + [OH] | 93.5 |
| C-H | C=Cc1ncnc(N([CH]O)CF)n1 + [H] | 94.5 |
| C-N | C=Cc1ncnc([N]CO)n1 + [CH2]F | 97.2 |
| C-H | C=Cc1ncnc(N([CH]F)CO)n1 + [H] | 98.9 |
| O-H | C=Cc1ncnc(N(C[O])CF)n1 + [H] | 107.6 |
| C-H | C=Cc1n[c]nc(N(CO)CF)n1 + [H] | 107.7 |
| C-F | [CH2]N(CO)c1ncnc(C=C)n1 + [F] | 108.2 |
| C-N | C=Cc1n[c]ncn1 + OC[N]CF | 109.4 |
| C-H | C=[C]c1ncnc(N(CO)CF)n1 + [H] | 112.8 |
| C-H | [CH]=Cc1ncnc(N(CO)CF)n1 + [H] | 113.3 |
| C-C | [CH]=C + OCN(CF)c1n[c]ncn1 | 115.1 |